**Enthalpies of homolysis (calculated, isolated molecules, 298.15 K, machine-learned potential, ±0.6 kcal/mol)**

CN(C)CNS(=O)(=O)c1cccc(S)c1:

bond  radicals formed                                        enthalpy of homolysis (kcal/mol)
C-N   [CH3] (methyl radical) + C[N]CNS(=O)(=O)c1cccc(S)c1    80.1
C-N   C[N]C + [CH2]NS(=O)(=O)c1cccc(S)c1                     77.2
C-N   [CH2]N(C)C + [NH]S(=O)(=O)c1cccc(S)c1                  86.1
N-S   CN(C)C[NH] + O=[S](=O)c1cccc(S)c1                      74.4
C-S   CN(C)CN[S](=O)=O + Sc1c[c]ccc1                         84.1
C-S   CN(C)CNS(=O)(=O)c1c[c]ccc1 + [SH] (sulfanyl radical)   87.4
C-H   [CH2]N(C)CNS(=O)(=O)c1cccc(S)c1 + [H] (hydrogen atom)  92.1
C-H   CN(C)[CH]NS(=O)(=O)c1cccc(S)c1 + [H] (hydrogen atom)   91.3
N-H   CN(C)C[N]S(=O)(=O)c1cccc(S)c1 + [H] (hydrogen atom)    102.4
C-H   CN(C)CNS(=O)(=O)c1[c]ccc(S)c1 + [H] (hydrogen atom)    115.0
C-H   CN(C)CNS(=O)(=O)c1c[c]cc(S)c1 + [H] (hydrogen atom)    113.2
C-H   CN(C)CNS(=O)(=O)c1cc[c]c(S)c1 + [H] (hydrogen atom)    113.3
S-H   CN(C)CNS(=O)(=O)c1cccc([S])c1 + [H] (hydrogen atom)    81.1
C-H   CN(C)CNS(=O)(=O)c1[c]c(S)ccc1 + [H] (hydrogen atom)    114.4

CN(C)CNS(=O)(=O)c1cccc([N+](=O)[O-])c1:

bond  radicals formed                                                   enthalpy of homolysis (kcal/mol)
C-N   [CH3] (methyl radical) + C[N]CNS(=O)(=O)c1cccc([N+](=O)[O-])c1    81.8
C-N   C[N]C + [CH2]NS(=O)(=O)c1cccc([N+](=O)[O-])c1                     78.8
C-N   [CH2]N(C)C + [NH]S(=O)(=O)c1cccc([N+](=O)[O-])c1                  85.7
N-S   CN(C)C[NH] + O=[N+]([O-])c1cccc([S](=O)=O)c1                      76.8
C-S   CN(C)CN[S](=O)=O + O=[N+]([O-])c1c[c]ccc1                         84.6
C-H   [CH2]N(C)CNS(=O)(=O)c1cccc([N+](=O)[O-])c1 + [H] (hydrogen atom)  93.5
C-H   CN(C)[CH]NS(=O)(=O)c1cccc([N+](=O)[O-])c1 + [H] (hydrogen atom)   91.9
N-H   CN(C)C[N]S(=O)(=O)c1cccc([N+](=O)[O-])c1 + [H] (hydrogen atom)    104.0
C-H   CN(C)CNS(=O)(=O)c1[c]ccc([N+](=O)[O-])c1 + [H] (hydrogen atom)    115.0
C-H   CN(C)CNS(=O)(=O)c1c[c]cc([N+](=O)[O-])c1 + [H] (hydrogen atom)    113.8
C-H   CN(C)CNS(=O)(=O)c1cc[c]c([N+](=O)[O-])c1 + [H] (hydrogen atom)    115.8
C-H   CN(C)CNS(=O)(=O)c1[c]c([N+](=O)[O-])ccc1 + [H] (hydrogen atom)    114.4
C-N   CN(C)CNS(=O)(=O)c1c[c]ccc1 + O=[N+][O-]                           72.9

CN(C)c1cccc(S(=O)(=O)NCBr)c1:

bond  radicals formed                                         enthalpy of homolysis (kcal/mol)
C-N   [CH3] (methyl radical) + C[N]c1cccc(S(=O)(=O)NCBr)c1    71.5
C-N   C[N]C + O=S(=O)(NCBr)c1c[c]ccc1                         96.2
C-S   CN(C)c1c[c]ccc1 + O=[S](=O)NCBr                         86.7
N-S   CN(C)c1cccc([S](=O)=O)c1 + [NH]CBr                      74.0
C-N   CN(C)c1cccc(S([NH])(=O)=O)c1 + [CH2]Br                  89.6
C-Br  [CH2]NS(=O)(=O)c1cccc(N(C)C)c1 + [Br] (bromine atom)    66.5
C-H   [CH2]N(C)c1cccc(S(=O)(=O)NCBr)c1 + [H] (hydrogen atom)  90.5
C-H   CN(C)c1[c]ccc(S(=O)(=O)NCBr)c1 + [H] (hydrogen atom)    111.6
C-H   CN(C)c1c[c]cc(S(=O)(=O)NCBr)c1 + [H] (hydrogen atom)    112.8
C-H   CN(C)c1cc[c]c(S(=O)(=O)NCBr)c1 + [H] (hydrogen atom)    116.0
N-H   CN(C)c1cccc(S(=O)(=O)[N]CBr)c1 + [H] (hydrogen atom)    105.0
C-H   CN(C)c1cccc(S(=O)(=O)N[CH]Br)c1 + [H] (hydrogen atom)   97.6
C-H   CN(C)c1[c]c(S(=O)(=O)NCBr)ccc1 + [H] (hydrogen atom)    112.8

CN(C)c1cccc(S(=O)(=O)NCC(=O)O)c1:

bond  radicals formed                                             enthalpy of homolysis (kcal/mol)
C-N   [CH3] (methyl radical) + C[N]c1cccc(S(=O)(=O)NCC(=O)O)c1    71.5
C-N   C[N]C + O=C(O)CNS(=O)(=O)c1c[c]ccc1                         96.3
C-S   CN(C)c1c[c]ccc1 + O=C(O)CN[S](=O)=O                         86.7
N-S   CN(C)c1cccc([S](=O)=O)c1 + [NH]CC(=O)O                      74.0
C-N   CN(C)c1cccc(S([NH])(=O)=O)c1 + [CH2]C(=O)O                  85.2
C-C   [CH2]NS(=O)(=O)c1cccc(N(C)C)c1 + O=[C]O                     87.7
C-O   CN(C)c1cccc(S(=O)(=O)NC[C]=O)c1 + [OH] (hydroxyl radical)   109.9
C-H   [CH2]N(C)c1cccc(S(=O)(=O)NCC(=O)O)c1 + [H] (hydrogen atom)  90.3
C-H   CN(C)c1[c]ccc(S(=O)(=O)NCC(=O)O)c1 + [H] (hydrogen atom)    111.6
C-H   CN(C)c1c[c]cc(S(=O)(=O)NCC(=O)O)c1 + [H] (hydrogen atom)    112.6
C-H   CN(C)c1cc[c]c(S(=O)(=O)NCC(=O)O)c1 + [H] (hydrogen atom)    115.4
N-H   CN(C)c1cccc(S(=O)(=O)[N]CC(=O)O)c1 + [H] (hydrogen atom)    105.5
C-H   CN(C)c1cccc(S(=O)(=O)N[CH]C(=O)O)c1 + [H] (hydrogen atom)   86.6
O-H   CN(C)c1cccc(S(=O)(=O)NCC([O])=O)c1 + [H] (hydrogen atom)    110.7
C-H   CN(C)c1[c]c(S(=O)(=O)NCC(=O)O)ccc1 + [H] (hydrogen atom)    112.8

CN(C)c1cccc(S(=O)(=O)NCC(C)(C)C)c1:

bond  radicals formed                                                 enthalpy of homolysis (kcal/mol)
C-N   [CH3] (methyl radical) + C[N]c1cccc(S(=O)(=O)NCC(C)(C)C)c1      71.2
C-N   C[N]C + CC(C)(C)CNS(=O)(=O)c1c[c]ccc1                           96.1
C-S   CN(C)c1c[c]ccc1 + CC(C)(C)CN[S](=O)=O                           86.0
N-S   CN(C)c1cccc([S](=O)=O)c1 + CC(C)(C)C[NH]                        74.1
C-N   CN(C)c1cccc(S([NH])(=O)=O)c1 + [CH2]C(C)(C)C                    91.1
C-C   [CH2]NS(=O)(=O)c1cccc(N(C)C)c1 + C[C](C)C (tert-butyl radical)  83.5
C-C   C[C](C)CNS(=O)(=O)c1cccc(N(C)C)c1 + [CH3] (methyl radical)      88.1
C-H   [CH2]N(C)c1cccc(S(=O)(=O)NCC(C)(C)C)c1 + [H] (hydrogen atom)    90.4
C-H   CN(C)c1[c]ccc(S(=O)(=O)NCC(C)(C)C)c1 + [H] (hydrogen atom)      111.6
C-H   CN(C)c1c[c]cc(S(=O)(=O)NCC(C)(C)C)c1 + [H] (hydrogen atom)      112.5
C-H   CN(C)c1cc[c]c(S(=O)(=O)NCC(C)(C)C)c1 + [H] (hydrogen atom)      115.3
N-H   CN(C)c1cccc(S(=O)(=O)[N]CC(C)(C)C)c1 + [H] (hydrogen atom)      100.3
C-H   CN(C)c1cccc(S(=O)(=O)N[CH]C(C)(C)C)c1 + [H] (hydrogen atom)     95.2
C-H   [CH2]C(C)(C)CNS(=O)(=O)c1cccc(N(C)C)c1 + [H] (hydrogen atom)    101.8
C-H   CN(C)c1[c]c(S(=O)(=O)NCC(C)(C)C)ccc1 + [H] (hydrogen atom)      112.8

CN(C)c1cccc(S(=O)(=O)NCCN)c1:

bond  radicals formed                                          enthalpy of homolysis (kcal/mol)
C-N   [CH3] (methyl radical) + C[N]c1cccc(S(=O)(=O)NCCN)c1     71.0
C-N   C[N]C + NCCNS(=O)(=O)c1c[c]ccc1                          95.9
C-S   CN(C)c1c[c]ccc1 + NCCN[S](=O)=O                          85.6
N-S   CN(C)c1cccc([S](=O)=O)c1 + [NH]CCN                       75.2
C-N   CN(C)c1cccc(S([NH])(=O)=O)c1 + [CH2]CN                   92.3
C-C   [CH2]NS(=O)(=O)c1cccc(N(C)C)c1 + [CH2]N                  80.3
C-N   [CH2]CNS(=O)(=O)c1cccc(N(C)C)c1 + [NH2] (amino radical)  88.3
C-H   [CH2]N(C)c1cccc(S(=O)(=O)NCCN)c1 + [H] (hydrogen atom)   90.3
C-H   CN(C)c1[c]ccc(S(=O)(=O)NCCN)c1 + [H] (hydrogen atom)     111.5
C-H   CN(C)c1c[c]cc(S(=O)(=O)NCCN)c1 + [H] (hydrogen atom)     112.5
C-H   CN(C)c1cc[c]c(S(=O)(=O)NCCN)c1 + [H] (hydrogen atom)     115.4
N-H   CN(C)c1cccc(S(=O)(=O)[N]CCN)c1 + [H] (hydrogen atom)     103.6
C-H   CN(C)c1cccc(S(=O)(=O)N[CH]CN)c1 + [H] (hydrogen atom)    94.1
C-H   CN(C)c1cccc(S(=O)(=O)NC[CH]N)c1 + [H] (hydrogen atom)    92.7
N-H   CN(C)c1cccc(S(=O)(=O)NCC[NH])c1 + [H] (hydrogen atom)    100.4
C-H   CN(C)c1[c]c(S(=O)(=O)NCCN)ccc1 + [H] (hydrogen atom)     112.8

CN(C)c1cccc(S(=O)(=O)NCN)c1:

bond  radicals formed                                         enthalpy of homolysis (kcal/mol)
C-N   [CH3] (methyl radical) + C[N]c1cccc(S(=O)(=O)NCN)c1     72.0
C-N   C[N]C + NCNS(=O)(=O)c1c[c]ccc1                          97.5
C-S   CN(C)c1c[c]ccc1 + NCN[S](=O)=O                          85.6
N-S   CN(C)c1cccc([S](=O)=O)c1 + [NH]CN                       74.2
C-N   CN(C)c1cccc(S([NH])(=O)=O)c1 + [CH2]N                   86.0
C-N   [CH2]NS(=O)(=O)c1cccc(N(C)C)c1 + [NH2] (amino radical)  84.8
C-H   [CH2]N(C)c1cccc(S(=O)(=O)NCN)c1 + [H] (hydrogen atom)   90.8
C-H   CN(C)c1[c]ccc(S(=O)(=O)NCN)c1 + [H] (hydrogen atom)     111.8
C-H   CN(C)c1c[c]cc(S(=O)(=O)NCN)c1 + [H] (hydrogen atom)     112.6
C-H   CN(C)c1cc[c]c(S(=O)(=O)NCN)c1 + [H] (hydrogen atom)     115.3
N-H   CN(C)c1cccc(S(=O)(=O)[N]CN)c1 + [H] (hydrogen atom)     103.4
C-H   CN(C)c1cccc(S(=O)(=O)N[CH]N)c1 + [H] (hydrogen atom)    92.4
N-H   CN(C)c1cccc(S(=O)(=O)NC[NH])c1 + [H] (hydrogen atom)    103.0
C-H   CN(C)c1[c]c(S(=O)(=O)NCN)ccc1 + [H] (hydrogen atom)     112.8

CN(C)c1cccc(S(=O)(=O)NCS(C)(=O)=O)c1:

bond  radicals formed                                                 enthalpy of homolysis (kcal/mol)
C-N   [CH3] (methyl radical) + C[N]c1cccc(S(=O)(=O)NCS(C)(=O)=O)c1    72.3
C-N   C[N]C + CS(=O)(=O)CNS(=O)(=O)c1c[c]ccc1                         96.9
C-S   CN(C)c1c[c]ccc1 + CS(=O)(=O)CN[S](=O)=O                         88.1
N-S   CN(C)c1cccc([S](=O)=O)c1 + CS(=O)(=O)C[NH]                      74.3
C-N   CN(C)c1cccc(S([NH])(=O)=O)c1 + [CH2]S(C)(=O)=O                  91.9
C-S   [CH2]NS(=O)(=O)c1cccc(N(C)C)c1 + C[S](=O)=O                     66.9
C-S   CN(C)c1cccc(S(=O)(=O)NC[S](=O)=O)c1 + [CH3] (methyl radical)    69.7
C-H   [CH2]N(C)c1cccc(S(=O)(=O)NCS(C)(=O)=O)c1 + [H] (hydrogen atom)  90.7
C-H   CN(C)c1[c]ccc(S(=O)(=O)NCS(C)(=O)=O)c1 + [H] (hydrogen atom)    111.8
C-H   CN(C)c1c[c]cc(S(=O)(=O)NCS(C)(=O)=O)c1 + [H] (hydrogen atom)    112.8
C-H   CN(C)c1cc[c]c(S(=O)(=O)NCS(C)(=O)=O)c1 + [H] (hydrogen atom)    115.4
N-H   CN(C)c1cccc(S(=O)(=O)[N]CS(C)(=O)=O)c1 + [H] (hydrogen atom)    103.5
C-H   CN(C)c1cccc(S(=O)(=O)N[CH]S(C)(=O)=O)c1 + [H] (hydrogen atom)   93.0
C-H   [CH2]S(=O)(=O)CNS(=O)(=O)c1cccc(N(C)C)c1 + [H] (hydrogen atom)  104.9
C-H   CN(C)c1[c]c(S(=O)(=O)NCS(C)(=O)=O)ccc1 + [H] (hydrogen atom)    113.2